# Proton affinities (calculated, gas phase, 298.15 K, ±0.5 kcal/mol)

## N=C(N)CC(N)=O

ion formed: atom | proton affinity (kcal/mol)
- NC(=[NH2+])CC(N)=O: N | 236.1

## N#CCCC(=O)NO

- N#CCCC(=[OH+])NO: O | 202.2
- N#CCCC(=O)N[OH2+]: O | 176.8

## [N-]=[N+]=NCC=CCC(N)=O

- [N-]=[N+]=NCC=CCC(N)=[OH+]: O | 220.4

## COc1ccc2ccc(-c3ccccc3)nc2c1

- COc1ccc2ccc(-c3ccccc3)[nH+]c2c1: N | 236.3
- C[OH+]c1ccc2ccc(-c3ccccc3)nc2c1: O | 188.6

## NC(C(=O)O)C(=O)OC[N+](=O)[O-]

- [NH3+]C(C(=O)O)C(=O)OC[N+](=O)[O-]: N | 210.3
- NC(C(=O)OC[N+](=O)[O-])C(O)=[OH+]: O | 198.0
- NC(C(=O)O)C(=[OH+])OC[N+](=O)[O-]: O | 191.9

## CC(=O)Nc1cc2ccc(CO)cc2o1

- CC(=[OH+])Nc1cc2ccc(CO)cc2o1: O | 213.5